Computed electron affinities of radicals (gas phase, 298.15 K, ±0.5 kcal/mol)

radical: anion, electron affinity (kcal/mol)
- C1CCC2CCC[N]CC2CC1: C1CCC2CCC[N-]CC2CC1, 18.6
- C1CCC2CC[N]CCC2SC1: C1CCC2CC[N-]CCC2SC1, 23.1
- C1CCC2CCCSCC2[N]C1: C1CCC2CCCSCC2[N-]C1, 25.4